Calculated reaction thermochemistry (gas phase, 298.15 K, ±1.7 to 4 kJ/mol)

reaction	type	reaction enthalpy (kJ/mol)
C#CCCO[SiH2]c1ccc(C(F)(F)F)cc1 + methane, C = acetylene, C#C + CCCO[SiH2]c1ccc(C(F)(F)F)cc1	exchange of groups with methane	27
C#CCCO[SiH2]c1ccc(C(F)(F)F)cc1 + nitric acid, O[N+](=O)[O-] = C#CCCO[SiH2]c1ccc(C(F)(F)F)c([N+](=O)[O-])c1 + water, O	nitration of the aromatic ring with nitric acid	-98
C#CCCO[SiH2]c1ccc(C(F)(F)F)cc1 + hydrogen, [H][H] = C=CCCO[SiH2]c1ccc(C(F)(F)F)cc1	hydrogenation of the C#C bond to C=C	-169
C#CCCO[SiH2]c1ccc(C(F)(F)F)cc1 + nitric acid, O[N+](=O)[O-] = C#CCCO[SiH2]c1ccc(C(F)(F)F)cc1[N+](=O)[O-] + water, O	nitration of the aromatic ring with nitric acid	-137
C#CC[SiH2]OCC=O + hydrogen, [H][H] = C#CC[SiH2]OCCO	hydrogenation of the C=O bond	-81
C#CC[SiH2]OCC=O + hydrogen cyanide, C#N = C#CC[SiH2]OCC(O)C#N	addition of hydrogen cyanide to the carbonyl group	-59
C#CC[SiH2]OCC=O + hydrogen peroxide, OO = C#CC[SiH2]OCC(=O)O + water, O	oxidation of the C(=O)-H group with hydrogen peroxide	-369
C#CC[SiH2]OCC=O + hydrogen, [H][H] = C=CC[SiH2]OCC=O	hydrogenation of the C#C bond to C=C	-164
C#C[SiH2]OC + hydrogen, [H][H] = C=C[SiH2]OC	hydrogenation of the C#C bond to C=C	-141
C#C[SiH2]OC + chlorine, ClCl = C#C[SiH2]OCCl + hydrogen chloride, Cl	chlorination of a saturated carbon	-131
C1CC(CO[SiH2]C2CC2)C1 + hydrogen, [H][H] = CC(C)[SiH2]OCC1CCC1	opening of the three-membered ring with hydrogen	-143
C1CC(CO[SiH2]C2CC2)C1 + chlorine, ClCl = ClC1([SiH2]OCC2CCC2)CC1 + hydrogen chloride, Cl	chlorination of a saturated carbon	-119
C1CC(CO[SiH2]C2CC2)C1 + hydrogen, [H][H] = CCCCCO[SiH2]C1CC1	opening of the four-membered ring with hydrogen	-141
C1CC(CO[SiH2]C2CC2)C1 + methane, C = methylcyclobutane, CC1CCC1 + CO[SiH2]C1CC1	exchange of groups with methane	26
C=C(C)[SiH2]OCC#CC + 1,3-butadiene, C=CC=C = CC#CCO[SiH2]C1(C)CC=CCC1	Diels-Alder reaction with 1,3-butadiene	-152
C=C(C)[SiH2]OCC#CC + hydrogen bromide, Br = CC#CCO[SiH2]C(C)(C)Br	addition of hydrogen bromide to the C=C bond	-78
C=C(C)[SiH2]OCC#CC + methane, C = C#CCO[SiH2]C(=C)C + ethane, CC	exchange of groups with methane	32
C=C(C)[SiH2]OCC#CC + hydrogen, [H][H] = CC#CCO[SiH2]C(C)C	hydrogenation of the C=C bond	-116
C=C(C)[SiH2]OCC(F)(F)F + hydrogen bromide, Br = CC(CBr)[SiH2]OCC(F)(F)F	addition of hydrogen bromide to the C=C bond	-62
C=C(C)[SiH2]OCC(F)(F)F + 1,3-butadiene, C=CC=C = CC1([SiH2]OCC(F)(F)F)CC=CCC1	Diels-Alder reaction with 1,3-butadiene	-155
C=C(C)[SiH2]OCC(F)(F)F + chlorine, ClCl = C=C(CCl)[SiH2]OCC(F)(F)F + hydrogen chloride, Cl	chlorination of a saturated carbon	-113
C=C(C)[SiH2]OCC(F)(F)F + bromine, BrBr = CC(Br)(CBr)[SiH2]OCC(F)(F)F	addition of bromine to the C=C bond	-120
C=C(C)[SiH2]OC[SiH3] + bromine, BrBr = CC(Br)(CBr)[SiH2]OC[SiH3]	addition of bromine to the C=C bond	-117
C=C(C)[SiH2]OC[SiH3] + hydrogen, [H][H] = CC(C)[SiH2]OC[SiH3]	hydrogenation of the C=C bond	-115
C=C(C)[SiH2]OC[SiH3] + water, O = CC(C)(O)[SiH2]OC[SiH3]	addition of water to the C=C bond	-33
C=C(C)[SiH2]OC[SiH3] + water, O = CC(CO)[SiH2]OC[SiH3]	addition of water to the C=C bond	-30
C=C(C)[SiH2]OC[Si](C)(C)C + bromine, BrBr = CC(Br)(CBr)[SiH2]OC[Si](C)(C)C	addition of bromine to the C=C bond	-118
C=C(C)[SiH2]OC[Si](C)(C)C + methane, C = C=C[SiH2]OC[Si](C)(C)C + ethane, CC	exchange of groups with methane	23
C=C(C)[SiH2]OC[Si](C)(C)C + water, O = CC(C)(O)[SiH2]OC[Si](C)(C)C	addition of water to the C=C bond	-33
C=C(C)[SiH2]OC[Si](C)(C)C + hydrogen bromide, Br = CC(CBr)[SiH2]OC[Si](C)(C)C	addition of hydrogen bromide to the C=C bond	-61